Reaction energies, calculated (gas phase, 298.15 K, ±3 kJ/mol)

reaction: type; reaction enthalpy (kJ/mol); Gibbs energy of reaction (kJ/mol); log10 K
O=CCS(=O)(=O)NCC1CC1 + hydroxylamine, NO -> O=S(=O)(CC=NO)NCC1CC1 + water, O: oxime formation; -57.2; -49.6; 8.7
CN=C(CC#N)c1ccc(N)cc1 + water, O -> CN=C(CC(N)=O)c1ccc(N)cc1: addition of water to the C≡N bond; -83.0; -33.0; 5.8